Computed bond dissociation enthalpies (gas phase, 298.15 K, machine-learned potential, ±0.02 eV)

**COCC(=O)OCC(F)(F)F**

bond: radicals formed; bond dissociation enthalpy (eV)
C-O: C[O] + [CH2]C(=O)OCC(F)(F)F; 3.439
C-O: [CH3] + [O]CC(=O)OCC(F)(F)F; 3.709
C-H: CO[CH]C(=O)OCC(F)(F)F + [H]; 3.782
C-O: COCC([O])=O + [CH2]C(F)(F)F; 3.843
C-C: [CH2]OC + O=[C]OCC(F)(F)F; 3.866
C-C: [CH2]OC(=O)COC + F[C](F)F; 4.175
C-H: [CH2]OCC(=O)OCC(F)(F)F + [H]; 4.232
C-O: COC[C]=O + [O]CC(F)(F)F; 4.279
C-H: COCC(=O)O[CH]C(F)(F)F + [H]; 4.335
C-F: COCC(=O)OC[C](F)F + [F]; 5.500

**COCC(=O)OCC(N)=O**

C-O: C[O] + [CH2]C(=O)OCC(N)=O; 3.437
C-O: [CH3] + NC(=O)COC(=O)C[O]; 3.666
C-O: COCC([O])=O + [CH2]C(N)=O; 3.718
C-C: [CH2]OC(=O)COC + N[C]=O; 3.722
C-H: CO[CH]C(=O)OCC(N)=O + [H]; 3.786
C-C: [CH2]OC + NC(=O)CO[C]=O; 3.823
C-H: COCC(=O)O[CH]C(N)=O + [H]; 4.039
C-H: [CH2]OCC(=O)OCC(N)=O + [H]; 4.201
C-O: COC[C]=O + NC(=O)C[O]; 4.201
C-N: COCC(=O)OC[C]=O + [NH2]; 4.330
N-H: COCC(=O)OCC([NH])=O + [H]; 4.948

**COCC(=O)OCC=O**

C-O: C[O] + [CH2]C(=O)OCC=O; 3.452
C-O: COCC([O])=O + [CH2]C=O; 3.524
C-C: [CH2]OC(=O)COC + [CH]=O; 3.525
C-O: [CH3] + [O]CC(=O)OCC=O; 3.709
C-H: CO[CH]C(=O)OCC=O + [H]; 3.828
C-H: COCC(=O)O[CH]C=O + [H]; 3.876
C-C: [CH2]OC + O=[C]OCC=O; 3.890
C-H: COCC(=O)OC[C]=O + [H]; 3.892
C-H: [CH2]OCC(=O)OCC=O + [H]; 4.240
C-O: COC[C]=O + [O]CC=O; 4.302